Tautomers (computed, isolated molecules, 298.15 K, ±0.7 kcal/mol):

tautomer A                        tautomer B                        ΔH (A to B) (kcal/mol)  ΔG (A to B) (kcal/mol)
C=C(O)Oc1cccc(C=CCC2CC2)c1        CC(=O)Oc1cccc(C=CCC2CC2)c1        -24.4                   -24.9
C=C(O)Oc1cccc(C=CCO)c1            CC(=O)Oc1cccc(C=CCO)c1            -24.4                   -24.9
C=C(O)c1cccc(C=CCC#N)c1           CC(=O)c1cccc(C=CCC#N)c1           -13.1                   -13.3
C=C(O)c1cccc(C=CCC(N)=O)c1        CC(=O)c1cccc(C=CCC(N)=O)c1        -12.4                   -11.6
C=C(O)c1cccc(C=CC=C(N)O)c1        CC(=O)c1cccc(C=CCC(N)=O)c1        -30.4                   -29.8
C=C(O)c1cccc(C=CCC(=N)O)c1        CC(=O)c1cccc(C=CCC(N)=O)c1        -24.8                   -25.0
CC(=O)c1cccc(C=CCC(=N)O)c1        CC(=O)c1cccc(C=CCC(N)=O)c1        -11.5                   -10.8
C=C(O)c1cccc(C=CCC2CC2)c1         CC(=O)c1cccc(C=CCC2CC2)c1         -12.4                   -12.7
C=C(O)c1cccc(C=CC=CO)c1           CC(=O)c1cccc(C=CCC=O)c1           -15.4                   -16.1
CC(=O)c1cccc(C=CC=CO)c1           CC(=O)c1cccc(C=CCC=O)c1           -2.9                    -3.1
C=C(O)c1cccc(C=CCC=O)c1           CC(=O)c1cccc(C=CCC=O)c1           -12.6                   -12.7
C=C(O)c1cccc(C=CCCN)c1            CC(=O)c1cccc(C=CCCN)c1            -12.4                   -12.7
C=C(O)c1cccc(C=CCF)c1             CC(=O)c1cccc(C=CCF)c1             -12.4                   -12.6
CC(=O)c1cccc(C=CC=[N+]([O-])O)c1  CC(=O)c1cccc(C=CC[N+](=O)[O-])c1  -5.1                    -5.2
C=C(O)c1cccc(C=CC[N+](=O)[O-])c1  CC(=O)c1cccc(C=CC[N+](=O)[O-])c1  -12.0                   -12.3
C=C(O)c1cccc(C=CC=[N+]([O-])O)c1  CC(=O)c1cccc(C=CC[N+](=O)[O-])c1  -17.3                   -17.8
C=C(O)c1cccc(C=CCc2ccccc2)c1      CC(=O)c1cccc(C=CCc2ccccc2)c1      -12.6                   -12.8
CC(C)(C)c1cccc(C=CC=C(N)O)c1      CC(C)(C)c1cccc(C=CCC(N)=O)c1      -18.0                   -18.1
CC(C)(C)c1cccc(C=CCC(=N)O)c1      CC(C)(C)c1cccc(C=CCC(N)=O)c1      -11.3                   -11.7
CC(C)CC=CC1=CC=CC(=O)C1           CC(C)CC=Cc1cccc(O)c1              -14.5                   -14.1